Bonds broken and formed, computed (gas phase, 298.15 K, bond dissociation enthalpies in kcal/mol, ±0.6 kcal/mol)

COC(O)(CCC(C)=O)P(C)C + OO -> CO + COC(O)(CCC(=O)O)P(C)C; broken C-C in COC(O)(CCC(C)=O)P(C)C 86.7, O-O in OO 50.1; formed C-O in CO 91.8, C-O in COC(O)(CCC(=O)O)P(C)C 108.6; ΔH 136.8 - 200.4 = -63.6 kcal/mol

COC(O)(CCC(C)=O)c1ccncc1 + O -> COO + CC(=O)CCC(O)c1ccncc1; broken O-C in COC(O)(CCC(C)=O)c1ccncc1 76.9, O-H in O 118.6; formed O-O in COO 44.1, C-H in CC(=O)CCC(O)c1ccncc1 80.2; ΔH 195.5 - 124.3 = 71.2 kcal/mol

COC(O)(CCCO)N(C)C + [H][H] -> CCC(O)(OC)N(C)C + CO; broken C-C in COC(O)(CCCO)N(C)C 87.6, H-H in [H][H] 104.1; formed C-H in CCC(O)(OC)N(C)C 100.8, C-H in CO 96.0; ΔH 191.7 - 196.8 = -5.1 kcal/mol

COC(O)(CCF)c1ccc(C(F)(F)F)cc1 + C -> CCCF + COC(O)c1ccc(C(F)(F)F)cc1; broken C-C in COC(O)(CCF)c1ccc(C(F)(F)F)cc1 81.2, C-H in C 104.7; formed C-C in CCCF 90.7, C-H in COC(O)c1ccc(C(F)(F)F)cc1 86.4; ΔH 185.9 - 177.1 = 8.8 kcal/mol